Conformers, calculated (gas phase, atoms numbered as in the SMILES, hydrogens last, ±0.1 kcal/mol)

NC(=O)COC(=O)c1cccc(Br)c1:

{"conformer": "1", "shape": "H15-N1-C2-O3 169°; N1-C2-C4-O5 -59°; C2-C4-O5-C6 88°; C4-O5-C6-O7 -5°; O5-C6-C8-C9 -179°; hydrogen bond N1-H···O7 2.07 Å", "delta_e_kcal_per_mol": 0.00}
{"conformer": "2", "shape": "H15-N1-C2-O3 -179°; N1-C2-C4-O5 9°; C2-C4-O5-C6 -169°; C4-O5-C6-O7 1°; O5-C6-C8-C9 -175°", "delta_e_kcal_per_mol": 0.07}
{"conformer": "3", "shape": "H15-N1-C2-O3 1°; N1-C2-C4-O5 -11°; C2-C4-O5-C6 168°; C4-O5-C6-O7 -1°; O5-C6-C8-C9 -7°", "delta_e_kcal_per_mol": 0.34}

O=C(C[SiH3])O/N=C/[C@H]1CO1:

{"conformer": "1", "shape": "O1-C2-C3-Si4 90°; O1-C2-O5-N6 -1°; C2-O5-N6-C7 -178°; N6-C7-C8-C9 150°", "delta_e_kcal_per_mol": 0.00}
{"conformer": "2", "shape": "O1-C2-C3-Si4 -94°; O1-C2-O5-N6 180°; C2-O5-N6-C7 -178°; N6-C7-C8-C9 150°", "delta_e_kcal_per_mol": 0.12}
{"conformer": "3", "shape": "O1-C2-C3-Si4 18°; O1-C2-O5-N6 1°; C2-O5-N6-C7 -180°; N6-C7-C8-C9 151°", "delta_e_kcal_per_mol": 0.87}
{"conformer": "4", "shape": "O1-C2-C3-Si4 2°; O1-C2-O5-N6 -179°; C2-O5-N6-C7 -178°; N6-C7-C8-C9 151°", "delta_e_kcal_per_mol": 1.10}

COC[C@H](C)ON[C@H]1[C@H](O)S[C@@H](S(C)(=O)=O)N[C@@]1(B(O)O)[C@H](C)O:

{"conformer": "1", "shape": "C1-O2-C3-C4 -179°; O2-C3-C4-C5 61°; C3-C4-O6-N7 81°; C4-O6-N7-C8 176°; O6-N7-C8-C9 138°; N7 on C8 axial; O10 on C9 axial; S13 on C12 equatorial; B19 on C18 axial; C22 on C18 equatorial; hydrogen bond N7-H···O2 2.14 Å; hydrogen bond O21-H···O24 1.97 Å; hydrogen bond O24-H···O6 1.97 Å", "delta_e_kcal_per_mol": 0.00}
{"conformer": "2", "shape": "C1-O2-C3-C4 -178°; O2-C3-C4-C5 -67°; C3-C4-O6-N7 -71°; C4-O6-N7-C8 133°; O6-N7-C8-C9 60°; N7 on C8 axial; O10 on C9 axial; S13 on C12 equatorial; B19 on C18 axial; C22 on C18 equatorial; hydrogen bond O10-H···O20 2.08 Å", "delta_e_kcal_per_mol": 2.52}
{"conformer": "3", "shape": "C1-O2-C3-C4 -180°; O2-C3-C4-C5 179°; C3-C4-O6-N7 -85°; C4-O6-N7-C8 170°; O6-N7-C8-C9 160°; N7 on C8 axial; O10 on C9 axial; S13 on C12 equatorial; B19 on C18 axial; C22 on C18 equatorial; hydrogen bond N7-H···O2 2.01 Å; hydrogen bond O24-H···O6 1.89 Å", "delta_e_kcal_per_mol": 4.27}
{"conformer": "4", "shape": "C1-O2-C3-C4 178°; O2-C3-C4-C5 51°; C3-C4-O6-N7 -168°; C4-O6-N7-C8 105°; O6-N7-C8-C9 69°; N7 on C8 axial; O10 on C9 axial; S13 on C12 equatorial; B19 on C18 axial; C22 on C18 equatorial; hydrogen bond O21-H···N17 2.24 Å", "delta_e_kcal_per_mol": 4.43}

OCc1nc2ccc(Cl)cc2[nH]1:

{"conformer": "1", "shape": "H13-O1-C2-C3 -74°; O1-C2-C3-N4 149°", "delta_e_kcal_per_mol": 0.00}
{"conformer": "2", "shape": "H13-O1-C2-C3 180°; O1-C2-C3-N4 179°", "delta_e_kcal_per_mol": 0.04}

COCCCCC(C)C:

{"conformer": "1", "shape": "C1-O2-C3-C4 -179°; O2-C3-C4-C5 63°; C3-C4-C5-C6 179°; C4-C5-C6-C7 175°; C5-C6-C7-C8 62°", "delta_e_kcal_per_mol": 0.00}
{"conformer": "2", "shape": "C1-O2-C3-C4 180°; O2-C3-C4-C5 -180°; C3-C4-C5-C6 180°; C4-C5-C6-C7 -175°; C5-C6-C7-C8 175°", "delta_e_kcal_per_mol": 0.26}
{"conformer": "3", "shape": "C1-O2-C3-C4 180°; O2-C3-C4-C5 59°; C3-C4-C5-C6 62°; C4-C5-C6-C7 170°; C5-C6-C7-C8 62°", "delta_e_kcal_per_mol": 0.26}
{"conformer": "4", "shape": "C1-O2-C3-C4 -180°; O2-C3-C4-C5 64°; C3-C4-C5-C6 -175°; C4-C5-C6-C7 -60°; C5-C6-C7-C8 -58°", "delta_e_kcal_per_mol": 0.33}
{"conformer": "5", "shape": "C1-O2-C3-C4 179°; O2-C3-C4-C5 58°; C3-C4-C5-C6 57°; C4-C5-C6-C7 56°; C5-C6-C7-C8 58°", "delta_e_kcal_per_mol": 0.38}